## Geometry and vibrations (calculated, isolated molecules, Å, at the energy minimum)

### CC(=O)ON1CC[C@H](C(C)(C)C)CC1=O, C11H19NO3

34
CC(=O)ON1CC[C@H](C(C)(C)C)CC1=O C11H19NO3
H -0.336 -0.123 3.415
C 0.618 0.842 0.967
O -1.760 1.764 -2.368
H 1.579 -1.260 -0.556
H -1.119 -0.290 0.477
H 1.933 -0.916 2.636
H -0.693 -3.536 2.163
C -0.772 -1.025 2.987
C -0.053 -0.490 0.643
H 1.701 0.709 1.019
H -0.024 -3.337 0.549
H -0.788 -1.783 3.770
C 0.528 -0.986 -0.681
H -1.903 3.461 -4.336
C -0.614 -2.846 1.322
C 0.288 1.870 -0.098
C 1.461 -1.806 2.220
H 1.470 -2.575 2.993
H 0.287 1.239 1.926
H -0.202 3.965 -4.103
H -1.804 -0.807 2.709
C -0.888 3.125 -4.160
O 0.450 2.266 -2.439
H 0.008 -1.860 -1.063
N 0.624 1.339 -1.409
H -0.571 2.481 -4.980
O 0.376 -0.286 -2.970
H -0.773 2.127 -0.069
C -0.846 2.312 -2.907
H -1.619 -2.678 0.929
C 0.472 0.027 -1.804
C 0.022 -1.534 1.782
H 2.076 -2.166 1.394
H 0.874 2.778 0.040

Harmonic vibrations (cm^-1): 39, 41, 72, 92, 107, 125, 132, 176, 226, 235, 242, 264, 282, 318, 322, 350, 369, 377, 383, 425, 451, 477, 513, 537, 599, 608, 647, 684, 764, 790, 849, 877, 912, 946, 951, 954, 960, 990, 1009, 1024, 1038, 1050, 1066, 1097, 1120, 1140, 1188, 1215, 1225, 1229, 1242, 1273, 1285, 1290, 1321, 1342, 1351, 1383, 1403, 1404, 1405, 1406, 1432, 1448, 1473, 1482, 1486, 1489, 1491, 1493, 1500, 1515, 1518, 1528, 1533, 1756, 1842, 2995, 3027, 3030, 3034, 3038, 3046, 3051, 3068, 3098, 3100, 3102, 3105, 3107, 3113, 3115, 3118, 3137, 3148, 3183
Zero-point energy: 184.7 kcal/mol
Entropy at 298.15 K (vibrations below 60 cm^-1 counted as 60): 526.6 J/(mol K)
Rotational constants (GHz): 1.400, 0.317, 0.303

### CC(=O)ON1CC[C@H](C(C)C)CC1=O, C10H17NO3

31
CC(=O)ON1CC[C@H](C(C)C)CC1=O C10H17NO3
H -1.748 -0.749 -1.130
C -0.124 -2.703 2.276
H -0.597 -1.989 2.954
C 0.390 3.370 -0.956
C -2.036 -2.731 0.683
H -2.630 -2.019 1.259
H 0.953 -2.640 2.416
N 0.939 1.126 -1.095
H 0.010 -3.104 0.176
C -0.668 -0.705 -1.020
C 1.272 -0.676 0.504
C -0.269 0.651 -1.559
H -0.435 -3.702 2.579
H -0.752 -0.312 1.085
H 1.661 -0.868 1.502
H 2.604 0.977 0.104
H 1.120 1.424 0.966
H -2.366 -2.687 -0.352
C 1.536 0.783 0.185
H -0.242 -1.455 -1.694
O 1.233 2.428 -1.505
C -0.216 -0.992 0.411
O -0.917 1.244 -2.394
H 0.160 5.471 -1.038
C 0.629 4.687 -1.620
H 1.693 4.872 -1.734
H -2.260 -3.730 1.058
H 0.184 4.648 -2.613
H 1.822 -1.315 -0.193
C -0.548 -2.429 0.836
O -0.396 3.125 -0.090

Harmonic vibrations (cm^-1): 40, 46, 69, 94, 112, 127, 135, 167, 211, 228, 246, 276, 344, 360, 368, 372, 397, 447, 456, 495, 535, 599, 604, 652, 690, 774, 824, 876, 887, 908, 930, 956, 975, 989, 1016, 1028, 1066, 1070, 1112, 1119, 1157, 1175, 1192, 1201, 1224, 1230, 1258, 1273, 1308, 1320, 1348, 1357, 1366, 1385, 1406, 1408, 1409, 1424, 1448, 1472, 1481, 1486, 1492, 1495, 1506, 1512, 1525, 1532, 1758, 1842, 2992, 3007, 3031, 3032, 3034, 3036, 3042, 3068, 3100, 3102, 3107, 3109, 3123, 3126, 3138, 3147, 3184
Zero-point energy: 167.2 kcal/mol
Entropy at 298.15 K (vibrations below 60 cm^-1 counted as 60): 507.5 J/(mol K)
Rotational constants (GHz): 1.570, 0.367, 0.340

### CC(=O)ON1CC[C@H](C(N)=O)CC1=O, C8H12N2O4

26
CC(=O)ON1CC[C@H](C(N)=O)CC1=O C8H12N2O4
O 0.671 3.213 -2.090
C 1.375 -0.278 0.433
H 2.235 -0.286 1.101
H 2.318 0.605 -1.261
H -0.335 0.821 -3.886
C -0.914 1.374 -0.358
C -0.542 -2.191 1.837
H -1.088 -4.052 2.681
C -0.849 -3.051 3.019
O -0.774 -2.426 0.687
H 0.046 2.437 -4.375
H -1.898 1.387 -0.821
N 0.025 1.729 -3.664
C 1.496 0.838 -0.585
O 0.067 -1.032 2.266
H -0.068 0.043 -1.825
H 1.727 1.785 -0.097
O -2.056 0.201 1.393
C 0.186 0.993 -1.347
H -0.709 2.377 0.021
C -1.014 0.434 0.822
N 0.192 -0.077 1.256
H 1.309 -1.249 -0.063
H -0.011 -3.063 3.711
H -1.706 -2.620 3.533
C 0.317 2.089 -2.389

Harmonic vibrations (cm^-1): 22, 41, 69, 92, 114, 126, 138, 163, 212, 221, 255, 321, 346, 372, 387, 441, 491, 519, 566, 595, 608, 639, 652, 689, 753, 790, 835, 878, 922, 948, 982, 1019, 1025, 1067, 1074, 1107, 1116, 1137, 1180, 1222, 1230, 1242, 1270, 1298, 1317, 1344, 1360, 1382, 1406, 1439, 1451, 1476, 1481, 1485, 1498, 1532, 1629, 1761, 1767, 1841, 3036, 3040, 3061, 3063, 3068, 3101, 3116, 3127, 3148, 3184, 3607, 3750
Zero-point energy: 131.0 kcal/mol
Entropy at 298.15 K (vibrations below 60 cm^-1 counted as 60): 496.4 J/(mol K)
Rotational constants (GHz): 1.739, 0.363, 0.353